Reaction energies, calculated (gas phase, 298.15 K, ±0.7 kcal/mol)

| reaction | type | reaction enthalpy (kcal/mol) | ΔG (kcal/mol) |
| --- | --- | --- | --- |
| CC(C)c1nc(CN)c[nH]1 + ClCl -> CC(C)(Cl)c1nc(CN)c[nH]1 + Cl | chlorination of a saturated carbon | -32.9 | -31.7 |
| CC(C)c1nc(CN)c[nH]1 + C -> CCC + Cc1nc(CN)c[nH]1 | exchange of groups with methane | 3.9 | 1.6 |
| CC(C)c1nc(CN)c[nH]1 + ClCl -> CC(C)c1nc(CN)c(Cl)[nH]1 + Cl | chlorination of the aromatic ring | -26.6 | -26.2 |
| CC(C)c1nc(CN)c[nH]1 + ClCl -> CC(CCl)c1nc(CN)c[nH]1 + Cl | chlorination of a saturated carbon | -29.4 | -28.6 |
| CC(C)c1nc(N(C)C)c[nH]1 + ClCl -> CC(C)c1nc(N(C)CCl)c[nH]1 + Cl | chlorination of a saturated carbon | -34.5 | -33.8 |
| CC(C)c1nc(N(C)C)c[nH]1 + ClCl -> CC(C)c1nc(N(C)C)c(Cl)[nH]1 + Cl | chlorination of the aromatic ring | -23.9 | -23.6 |
| CC(C)c1nc(N(C)C)c[nH]1 + C -> CCC + Cc1nc(N(C)C)c[nH]1 | exchange of groups with methane | 4.1 | 1.8 |
| CC(C)c1nc(N(C)C)c[nH]1 + ClCl -> CN(C)c1c[nH]c(C(C)(C)Cl)n1 + Cl | chlorination of a saturated carbon | -33.0 | -31.9 |
| CC(C)c1nc([N+](=O)[O-])c[nH]1 + ClCl -> CC(C)c1nc([N+](=O)[O-])c(Cl)[nH]1 + Cl | chlorination of the aromatic ring | -23.0 | -22.5 |
| CC(C)c1nc([N+](=O)[O-])c[nH]1 + 3 [H][H] -> CC(C)c1nc(N)c[nH]1 + 2 O | reduction of the nitro group with hydrogen | -110.2 | -107.2 |
| CC(C)c1nc([N+](=O)[O-])c[nH]1 + O[N+](=O)[O-] -> CC(C)c1nc([N+](=O)[O-])c([N+](=O)[O-])[nH]1 + O | nitration of the aromatic ring with nitric acid | -18.9 | -17.5 |
| CC(C)c1nc([N+](=O)[O-])c[nH]1 + ClCl -> CC(C)(Cl)c1nc([N+](=O)[O-])c[nH]1 + Cl | chlorination of a saturated carbon | -32.3 | -31.2 |
| CC(C)c1ncc[nH]1 + ClCl -> CC(C)(Cl)c1ncc[nH]1 + Cl | chlorination of a saturated carbon | -33.0 | -31.9 |
| CC(C)c1ncc[nH]1 + C -> CCC + Cc1ncc[nH]1 | exchange of groups with methane | 3.8 | 1.6 |
| CC(C)c1ncc[nH]1 + O[N+](=O)[O-] -> CC(C)c1nc([N+](=O)[O-])c[nH]1 + O | nitration of the aromatic ring with nitric acid | -29.1 | -27.8 |
| CC(C)c1ncc[nH]1 + ClCl -> CC(C)c1nc(Cl)c[nH]1 + Cl | chlorination of the aromatic ring | -28.2 | -27.7 |
| CCc1c[nH]c(-c2ccccc2)n1 + ClCl -> ClCCc1c[nH]c(-c2ccccc2)n1 + Cl | chlorination of a saturated carbon | -29.4 | -28.5 |
| CCc1c[nH]c(-c2ccccc2)n1 + O[N+](=O)[O-] -> CCc1nc(-c2ccccc2)[nH]c1[N+](=O)[O-] + O | nitration of the aromatic ring with nitric acid | -30.5 | -28.8 |
| CCc1c[nH]c(-c2ccccc2)n1 + ClCl -> CCc1c[nH]c(-c2ccccc2Cl)n1 + Cl | chlorination of the aromatic ring | -29.2 | -28.3 |
| CCc1c[nH]c(-c2ccccc2)n1 + ClCl -> CC(Cl)c1c[nH]c(-c2ccccc2)n1 + Cl | chlorination of a saturated carbon | -30.8 | -29.8 |
| CCc1c[nH]c(C(F)(F)F)n1 + ClCl -> CC(Cl)c1c[nH]c(C(F)(F)F)n1 + Cl | chlorination of a saturated carbon | -30.2 | -29.2 |
| CCc1c[nH]c(C(F)(F)F)n1 + C -> CCc1c[nH]c(C)n1 + FC(F)F | exchange of groups with methane | 0.9 | -1.5 |
| CCc1c[nH]c(C(F)(F)F)n1 + ClCl -> CCc1nc(C(F)(F)F)[nH]c1Cl + Cl | chlorination of the aromatic ring | -25.8 | -25.3 |
| CCc1c[nH]c(C(F)(F)F)n1 + ClCl -> FC(F)(F)c1nc(CCCl)c[nH]1 + Cl | chlorination of a saturated carbon | -29.1 | -28.2 |
| CCc1c[nH]c(C(N)=O)n1 + C -> CCc1c[nH]c(C)n1 + NC=O | exchange of groups with methane | 12.9 | 9.7 |
| CCc1c[nH]c(C(N)=O)n1 + ClCl -> CCc1nc(C(N)=O)[nH]c1Cl + Cl | chlorination of the aromatic ring | -26.2 | -25.8 |
| CCc1c[nH]c(C(N)=O)n1 + O[N+](=O)[O-] -> CCc1nc(C(N)=O)[nH]c1[N+](=O)[O-] + O | nitration of the aromatic ring with nitric acid | -27.6 | -25.9 |
| CCc1c[nH]c(C(N)=O)n1 + C -> CC + Cc1c[nH]c(C(N)=O)n1 | exchange of groups with methane | 2.6 | 1.7 |
| CCc1c[nH]c(C=O)n1 + CN -> CCc1c[nH]c(C=NC)n1 + O | imine formation with methylamine | -6.3 | -5.1 |
| CCc1c[nH]c(C=O)n1 + [H][H] -> CCc1c[nH]c(CO)n1 | hydrogenation of the C=O bond | -13.7 | -5.4 |
| CCc1c[nH]c(C=O)n1 + ClCl -> O=Cc1nc(CCCl)c[nH]1 + Cl | chlorination of a saturated carbon | -29.0 | -28.3 |
| CCc1c[nH]c(C=O)n1 + ClCl -> CCc1nc(C=O)[nH]c1Cl + Cl | chlorination of the aromatic ring | -26.3 | -25.8 |
| CCc1c[nH]c(CC)n1 + ClCl -> CCc1nc(C(C)Cl)c[nH]1 + Cl | chlorination of a saturated carbon | -30.9 | -29.9 |
| CCc1c[nH]c(CC)n1 + C -> CC + CCc1nc(C)c[nH]1 | exchange of groups with methane | 2.7 | 1.8 |
| CCc1c[nH]c(CC)n1 + C -> CC + CCc1c[nH]c(C)n1 | exchange of groups with methane | 2.4 | 1.2 |
| CCc1c[nH]c(CC)n1 + ClCl -> CCc1nc(CC)c(Cl)[nH]1 + Cl | chlorination of the aromatic ring | -26.9 | -26.4 |
| CCc1c[nH]c(CN)n1 + ClCl -> CCc1nc(CN)[nH]c1Cl + Cl | chlorination of the aromatic ring | -27.0 | -26.6 |
| CCc1c[nH]c(CN)n1 + C -> CC + Cc1c[nH]c(CN)n1 | exchange of groups with methane | 2.6 | 1.7 |
| CCc1c[nH]c(CN)n1 + O[N+](=O)[O-] -> CCc1nc(CN)[nH]c1[N+](=O)[O-] + O | nitration of the aromatic ring with nitric acid | -30.7 | -29.1 |
| CCc1c[nH]c(CN)n1 + ClCl -> CC(Cl)c1c[nH]c(CN)n1 + Cl | chlorination of a saturated carbon | -31.0 | -30.1 |
| CCc1c[nH]c(CO)n1 + O[N+](=O)[O-] -> CCc1nc(CO)[nH]c1[N+](=O)[O-] + O | nitration of the aromatic ring with nitric acid | -30.2 | -28.8 |
| CCc1c[nH]c(CO)n1 -> CCc1c[nH]c(C=O)n1 + [H][H] | loss of hydrogen from the alcohol | 13.7 | 5.4 |
| CCc1c[nH]c(CO)n1 + C -> CC + Cc1c[nH]c(CO)n1 | exchange of groups with methane | 2.6 | 1.7 |
| CCc1c[nH]c(CO)n1 + ClCl -> CCc1nc(CO)[nH]c1Cl + Cl | chlorination of the aromatic ring | -26.7 | -26.3 |